Conformers (calculated, gas phase, atoms numbered as in the SMILES, hydrogens last, machine-learned potential, ±0.4 kJ/mol)

N[C@@H]1[C@@H](NN/C=C\C(F)(F)F)SC[C@]1(O)Br:

conformer: shape | relative energy (kJ/mol)
1: H17-N1-C2-C3 54°; C2-C3-N4-N5 -176°; C3-N4-N5-C6 145°; N4-N5-C6-C7 158°; C6-C7-C8-F9 116° | 0.00
2: H17-N1-C2-C3 -59°; C2-C3-N4-N5 178°; C3-N4-N5-C6 144°; N4-N5-C6-C7 160°; C6-C7-C8-F9 126°; hydrogen bond N4-H···O15 2.20 Å | 8.87
3: H17-N1-C2-C3 -172°; C2-C3-N4-N5 44°; C3-N4-N5-C6 129°; N4-N5-C6-C7 165°; C6-C7-C8-F9 -3° | 13.74
4: H17-N1-C2-C3 50°; C2-C3-N4-N5 46°; C3-N4-N5-C6 127°; N4-N5-C6-C7 164°; C6-C7-C8-F9 -5° | 13.81
5: H17-N1-C2-C3 175°; C2-C3-N4-N5 -176°; C3-N4-N5-C6 91°; N4-N5-C6-C7 19°; C6-C7-C8-F9 173°; hydrogen bond N4-H···O15 2.16 Å | 15.05

CC(=O)NNC(=S)NNC(C)=O:

1: C1-C2-N4-N5 -168°; C2-N4-N5-C6 74°; N4-N5-C6-S7 17°; N5-C6-N8-N9 18°; C6-N8-N9-C10 95° | 0.00
2: C1-C2-N4-N5 174°; C2-N4-N5-C6 -155°; N4-N5-C6-S7 -5°; N5-C6-N8-N9 -21°; C6-N8-N9-C10 -91° | 1.11
3: C1-C2-N4-N5 169°; C2-N4-N5-C6 94°; N4-N5-C6-S7 -163°; N5-C6-N8-N9 -180°; C6-N8-N9-C10 161° | 1.19
4: C1-C2-N4-N5 -175°; C2-N4-N5-C6 159°; N4-N5-C6-S7 3°; N5-C6-N8-N9 13°; C6-N8-N9-C10 -114° | 4.60
5: C1-C2-N4-N5 -175°; C2-N4-N5-C6 159°; N4-N5-C6-S7 5°; N5-C6-N8-N9 -8°; C6-N8-N9-C10 115° | 4.92

NCc1coc(Br)n1:

1: H9-N1-C2-C3 -58°; N1-C2-C3-C4 120° | 0.00
2: H9-N1-C2-C3 173°; N1-C2-C3-C4 117° | 3.37